Geometry, calculated (gas phase, Å, at the energy minimum)

26
C9H16O
C 0.842 1.329 -0.595
O -1.477 0.003 1.905
H 0.533 1.808 0.339
H 2.659 1.124 -1.755
C -1.615 0.291 0.734
H -0.897 -2.604 -0.915
C 0.525 -0.158 -0.526
H 2.254 -1.064 0.456
H -1.779 -2.327 0.582
H 2.517 2.668 -0.917
H -1.885 2.112 -0.375
C -0.970 -0.530 -0.364
H -1.511 -0.352 -1.296
H 0.257 1.790 -1.395
C 0.409 -2.214 0.786
H 2.928 1.214 -0.016
C -0.910 -2.018 0.004
H -2.760 2.042 1.181
H 0.213 -2.427 1.833
H -3.321 1.116 -0.232
H 0.849 -0.621 -1.465
C 2.321 1.600 -0.834
H 1.097 -0.301 1.542
C -2.445 1.475 0.310
H 0.970 -3.055 0.379
C 1.193 -0.900 0.635
SMILES: CC[C@H]1CCC[C@H]1C(C)=O

30
C10H20
H 0.047 -1.955 -0.209
H 1.597 -1.903 -2.135
H 0.576 -0.275 1.957
C 0.519 -1.897 -2.288
C 0.389 2.064 0.518
C -0.455 -0.034 1.684
H -1.507 1.056 0.172
C -0.470 0.800 0.403
H -0.050 0.688 -1.682
H -2.026 -0.827 -2.146
C 0.202 0.096 -0.792
H -2.290 -1.106 -0.426
H -0.952 -0.988 1.498
C -0.222 -1.343 -1.076
H 2.284 0.319 -1.437
C -1.146 0.654 2.854
H 0.308 -1.291 -3.172
H 2.302 1.362 1.278
H -0.640 1.576 3.137
H 0.204 -2.919 -2.502
H -1.168 0.009 3.732
H 2.446 2.318 -0.178
C -1.728 -1.444 -1.295
C 1.831 1.568 0.318
H -2.176 0.906 2.599
H 0.252 2.601 1.455
H 0.117 2.747 -0.288
C 1.706 0.273 -0.515
H -2.024 -2.471 -1.509
H 2.078 -0.586 0.047
SMILES: CC[C@H]1CCC[C@H]1C(C)C

24
C8H13F3
H -0.448 -2.216 0.270
C 0.521 1.020 0.625
C 0.218 -1.357 0.227
H -1.273 -0.058 0.996
C -2.379 -0.827 -1.350
F 1.686 1.059 -1.446
C 1.620 0.219 1.367
H -2.966 -0.592 -2.236
H 0.063 1.763 1.278
F 2.126 2.609 -0.017
H 0.472 -1.327 2.361
C 1.090 -1.214 1.468
H -1.784 1.214 -1.057
H 1.858 0.656 2.333
H 2.537 0.226 0.777
H 0.841 -1.455 -0.666
H 1.890 -1.949 1.524
C -1.312 0.232 -1.106
C -0.540 -0.028 0.183
H -3.065 -0.891 -0.503
C 1.141 1.827 -0.488
H -1.939 -1.812 -1.496
H -0.624 0.258 -1.953
F 0.266 2.643 -1.090
SMILES: CC[C@H]1CCC[C@H]1C(F)(F)F

25
C8H15NO
C 2.491 1.185 1.018
H 1.336 -0.535 1.613
H 0.208 1.297 -0.538
C 1.112 -0.556 -1.176
H -3.277 0.531 2.268
H 0.540 1.004 1.900
H 1.637 -1.374 -0.677
C -1.331 -0.686 -1.432
H 3.162 0.632 0.360
C 0.405 0.304 -0.122
O -2.230 1.628 0.298
H 1.860 0.009 -1.731
H 0.069 -0.729 -3.104
H -2.112 -1.441 -1.521
H -0.830 -1.314 0.580
C -0.005 -1.112 -2.088
C 1.163 0.459 1.186
H 2.335 2.172 0.582
C -0.958 -0.380 0.020
H -2.394 -0.950 2.106
H 0.062 -2.198 -2.154
H 2.994 1.317 1.974
N -2.563 -0.008 1.813
C -1.970 0.510 0.704
H -1.704 0.236 -1.879
SMILES: CC[C@H]1CCC[C@@H]1C(N)=O

23
C8H14O
H 0.974 2.080 -1.414
C -1.063 1.415 -1.166
C -0.096 -0.316 0.195
H -1.006 -1.808 2.366
H -0.762 -1.143 -0.081
H -0.929 -0.126 2.881
C 0.910 -1.254 -1.885
H 1.261 -1.565 1.294
H -1.425 2.436 -1.269
H -1.751 0.760 -1.705
C 0.624 -0.695 1.479
C 0.867 -0.039 -0.998
H 1.168 -2.195 -1.360
C -0.326 -0.998 2.629
H -0.411 1.709 0.868
H 0.401 1.124 -2.782
H -1.910 0.783 0.763
H 1.882 0.092 -0.609
C -0.947 0.955 0.283
O 0.667 -1.270 -3.067
H 1.294 0.125 1.756
C 0.358 1.227 -1.700
H 0.220 -1.295 3.524
SMILES: CC[C@H]1CCC[C@@H]1C=O

25
C8H16O
H 1.152 -1.535 -2.610
C -0.634 -0.564 -1.807
H -1.545 -1.108 -2.044
H 1.487 -1.536 0.322
C -0.732 0.170 -0.467
H 2.485 -0.686 -0.838
C 0.601 -1.477 -1.673
H -0.693 2.142 1.598
H -0.472 0.170 -2.599
H -0.880 -1.634 0.707
H -3.200 -1.427 0.830
H 0.673 2.558 2.629
C 0.393 2.229 1.629
C -1.414 -0.686 0.583
C 1.453 -0.865 -0.539
H -1.416 -0.172 1.548
C 1.066 0.911 1.269
H 0.680 3.012 0.926
H -1.303 1.095 -0.563
H 1.070 1.225 -0.838
H 2.149 1.019 1.363
H 0.303 -2.495 -1.422
O -2.750 -0.923 0.151
C 0.747 0.441 -0.143
H 0.780 0.137 1.986
SMILES: CC[C@H]1CCC[C@H]1CO